# Computed conformers of CN(CF)C(=O)CC(F)(F)F (isolated molecules, atoms numbered as in the SMILES, hydrogens last, machine-learned potential, ±0.004 eV)

| conformer | shape | energy above the lowest (eV) |
| --- | --- | --- |
| 1 | C1-N2-C3-F4 80°; C1-N2-C5-O6 6°; N2-C5-C7-C8 -86°; C5-C7-C8-F9 -55° | 0.000 |
| 2 | C1-N2-C3-F4 -80°; C1-N2-C5-O6 -8°; N2-C5-C7-C8 180°; C5-C7-C8-F9 179° | 0.040 |
| 3 | C1-N2-C3-F4 -83°; C1-N2-C5-O6 -6°; N2-C5-C7-C8 -177°; C5-C7-C8-F9 61° | 0.058 |
| 4 | C1-N2-C3-F4 -68°; C1-N2-C5-O6 -2°; N2-C5-C7-C8 -95°; C5-C7-C8-F9 -54° | 0.068 |
| 5 | C1-N2-C3-F4 -72°; C1-N2-C5-O6 173°; N2-C5-C7-C8 -80°; C5-C7-C8-F9 -56° | 0.074 |